Vibrations, calculated (isolated molecules, harmonic)

**CC(=O)N[C@@H]1CC[C@]2(NC(=O)c3ncccc3C)NCS[C@H]2C1, C16H22N4O2S**

Frequencies (harmonic, cm-1): 19, 24, 42, 47, 59, 66, 80, 94, 125, 129, 149, 183, 192, 203, 229, 246, 254, 277, 312, 350, 375, 379, 390, 405, 440, 446, 458, 472, 493, 498, 511, 543, 576, 604, 612, 638, 642, 675, 684, 712, 722, 764, 790, 800, 829, 842, 858, 883, 904, 912, 944, 960, 960, 962, 975, 1002, 1003, 1010, 1023, 1059, 1062, 1066, 1070, 1086, 1088, 1124, 1130, 1165, 1166, 1172, 1186, 1192, 1205, 1225, 1243, 1255, 1256, 1270, 1291, 1300, 1313, 1328, 1342, 1356, 1375, 1378, 1385, 1401, 1412, 1426, 1445, 1456, 1478, 1483, 1484, 1486, 1495, 1500, 1500, 1504, 1521, 1542, 1546, 1618, 1634, 1714, 1742, 3016, 3046, 3051, 3054, 3054, 3055, 3076, 3081, 3097, 3113, 3114, 3114, 3134, 3134, 3138, 3155, 3179, 3184, 3211, 3504, 3551, 3652
Zero-point energy: 10.227 eV
Entropy at 298.15 K (vibrations below 60 cm^-1 counted as 60): 644.7 J/(mol K)
Rotational constants (GHz): 0.474, 0.127, 0.124

**CP(C)[C@@H]1C[C@H](B(O)O)OSC[C@@H]1C#N, C8H15BNO3PS**

Frequencies (harmonic, cm-1): 40, 47, 68, 90, 97, 105, 133, 182, 185, 194, 209, 229, 248, 263, 271, 284, 318, 336, 380, 402, 415, 445, 499, 526, 557, 618, 659, 665, 686, 712, 727, 753, 786, 811, 834, 863, 877, 898, 911, 923, 973, 991, 1020, 1039, 1048, 1062, 1080, 1135, 1181, 1211, 1215, 1263, 1272, 1319, 1321, 1325, 1339, 1349, 1359, 1389, 1419, 1445, 1457, 1464, 1468, 1480, 1482, 1488, 2283, 2997, 3025, 3028, 3034, 3037, 3057, 3065, 3089, 3110, 3115, 3116, 3125, 3144, 3820, 3852
Zero-point energy: 6.431 eV
Entropy at 298.15 K (vibrations below 60 cm^-1 counted as 60): 551.7 J/(mol K)
Rotational constants (GHz): 0.565, 0.374, 0.282

**CP(C)[C@@H]1C[C@H](B(O)O)OSC[C@H]1C#N, C8H15BNO3PS**

Frequencies (harmonic, cm-1): 31, 45, 51, 81, 105, 110, 143, 175, 187, 208, 218, 242, 252, 270, 276, 290, 311, 332, 374, 393, 446, 450, 494, 554, 569, 622, 655, 664, 691, 694, 726, 754, 778, 824, 834, 851, 869, 877, 932, 939, 967, 990, 1011, 1035, 1057, 1070, 1085, 1123, 1152, 1196, 1221, 1253, 1257, 1313, 1323, 1337, 1338, 1356, 1368, 1386, 1420, 1445, 1458, 1463, 1468, 1475, 1479, 1489, 2289, 3000, 3009, 3026, 3030, 3033, 3045, 3061, 3088, 3114, 3117, 3121, 3132, 3136, 3817, 3852
Zero-point energy: 6.430 eV
Entropy at 298.15 K (vibrations below 60 cm^-1 counted as 60): 550.6 J/(mol K)
Rotational constants (GHz): 0.623, 0.367, 0.247

**C=C[C@@H](O/C=C/C1CC1)[N+](=O)[O-], C8H11NO3**

Frequencies (harmonic, cm-1): 41, 52, 61, 74, 103, 143, 192, 214, 241, 297, 342, 406, 423, 476, 505, 608, 653, 719, 786, 799, 826, 834, 860, 896, 927, 962, 968, 969, 1009, 1038, 1054, 1078, 1089, 1132, 1145, 1201, 1204, 1220, 1235, 1304, 1308, 1342, 1356, 1362, 1389, 1412, 1471, 1472, 1516, 1630, 1700, 1708, 3103, 3148, 3150, 3155, 3156, 3169, 3194, 3230, 3236, 3248, 3251
Zero-point energy: 5.008 eV
Entropy at 298.15 K (vibrations below 60 cm^-1 counted as 60): 465.2 J/(mol K)
Rotational constants (GHz): 1.906, 0.495, 0.449

**CSc1ccccc1C#Cn1ccc(S(N)(=O)=O)n1, C12H11N3O2S2**

Frequencies (harmonic, cm-1): 7, 17, 25, 43, 72, 84, 98, 124, 156, 164, 177, 209, 243, 278, 296, 319, 327, 374, 398, 413, 426, 458, 475, 508, 542, 549, 573, 589, 618, 634, 684, 698, 702, 728, 741, 770, 781, 841, 886, 891, 893, 972, 977, 990, 996, 1000, 1004, 1053, 1065, 1087, 1101, 1149, 1170, 1178, 1208, 1244, 1279, 1290, 1301, 1352, 1404, 1418, 1433, 1459, 1473, 1474, 1492, 1513, 1557, 1599, 1603, 1633, 2330, 3049, 3145, 3148, 3189, 3197, 3205, 3214, 3271, 3292, 3532, 3646
Zero-point energy: 5.921 eV
Entropy at 298.15 K (vibrations below 60 cm^-1 counted as 60): 583.7 J/(mol K)
Rotational constants (GHz): 0.801, 0.118, 0.107

**O=S(=O)(Nc1ccccc1)[C@@H]1CCCCCCN1, C13H20N2O2S**

Frequencies (harmonic, cm-1): 27, 30, 35, 80, 118, 136, 150, 166, 180, 240, 255, 259, 285, 306, 329, 340, 371, 413, 415, 442, 505, 509, 526, 532, 570, 609, 625, 653, 669, 707, 735, 746, 766, 787, 838, 843, 848, 865, 900, 910, 920, 928, 986, 1002, 1005, 1006, 1018, 1029, 1050, 1052, 1104, 1106, 1130, 1148, 1172, 1174, 1179, 1200, 1212, 1238, 1251, 1267, 1280, 1301, 1305, 1310, 1324, 1346, 1370, 1379, 1385, 1387, 1389, 1399, 1408, 1415, 1433, 1481, 1486, 1487, 1493, 1498, 1508, 1515, 1525, 1533, 1640, 1651, 3015, 3023, 3026, 3040, 3041, 3045, 3052, 3064, 3068, 3072, 3089, 3089, 3120, 3169, 3188, 3198, 3211, 3226, 3570, 3578
Zero-point energy: 8.867 eV
Entropy at 298.15 K (vibrations below 60 cm^-1 counted as 60): 543.3 J/(mol K)
Rotational constants (GHz): 0.681, 0.239, 0.209